**Electron affinities of radicals (calculated, gas phase, 298.15 K, ±0.5 kcal/mol)**

| radical | anion | electron affinity (kcal/mol) |
| --- | --- | --- |
| N#C[C](N)CC(N)=O | N#C[C-](N)CC(N)=O | 30.7 |
| N#CC(N)[CH]C(N)=O | N#CC(N)[CH-]C(N)=O | 52.1 |
| CCOC1=NC=N[N]1 | CCOc1ncn[n-]1 | 68.2 |
| [C]#CC(C)(C)CCl | [C-]#CC(C)(C)CCl | 75.2 |
| N#CC(N)CC([NH])=O | N#CC(N)CC([NH-])=O | 80.3 |